Bonds broken and formed, computed (gas phase, 298.15 K, bond dissociation enthalpies in kJ/mol, machine-learned potential, ±2 kJ/mol)

CCC=CCN(C)C + OO → CCC=CO + CN(C)CO: ΔH -233.6 kJ/mol
  broken: C-C in CCC=CCN(C)C 390.6, O-O in OO 209.5
  formed: C-O in CCC=CO 456.4, C-O in CN(C)CO 377.3

O=C(Cc1ccco1)CC(O)CCl + F → FCCl + O=C(CCO)Cc1ccco1: ΔH 72.0 kJ/mol
  broken: C-C in O=C(Cc1ccco1)CC(O)CCl 357.4, F-H in F 570.3
  formed: C-F in FCCl 459.0, C-H in O=C(CCO)Cc1ccco1 396.7

COC(=O)c1cnc(C=O)nc1 + F → CF + O=Cc1ncc(C(=O)O)cn1: ΔH 19.7 kJ/mol
  broken: C-O in COC(=O)c1cnc(C=O)nc1 378.9, F-H in F 570.3
  formed: C-F in CF 461.5, O-H in O=Cc1ncc(C(=O)O)cn1 468.0